## Computed heats of reaction (gas phase, 298.15 K, machine-learned potential, ±0.6 kcal/mol)

reaction: type | heat of reaction (kcal/mol)
CC(C)(C)C1CCC(CO)CC1 + ClCl (chlorine) ⇌ CC(C)(C)C1CCC(Cl)(CO)CC1 + Cl (hydrogen chloride): chlorination of a saturated carbon | -34.6
OCCc1nsc2ccccc12 + ClCl (chlorine) ⇌ OCCc1nsc2cccc(Cl)c12 + Cl (hydrogen chloride): chlorination of the aromatic ring | -27.2
Cc1cscc1Br + ClCl (chlorine) ⇌ ClCc1cscc1Br + Cl (hydrogen chloride): chlorination of a saturated carbon | -26.0
C=CCC(C#N)P(C)C + [H][H] (hydrogen) ⇌ CCCC(C#N)P(C)C: hydrogenation of the C=C bond | -30.7
C=C(NC)c1ccns1 + BrBr (bromine) ⇌ CNC(Br)(CBr)c1ccns1: addition of bromine to the C=C bond | -24.3
CC(=O)N(C)CC(N)=O + C (methane) ⇌ CC(=O)N(C)C + CC(N)=O (acetamide): exchange of groups with methane | 6.4